Bonds broken and formed (calculated, isolated molecules, 298.15 K, bond dissociation enthalpies in kcal/mol, ±0.6 kcal/mol):

CC(=O)Nc1coc(Cc2ccccc2)n1 + hydrogen peroxide, OO → Oc1coc(Cc2ccccc2)n1 + CC(=O)NO
Broken: C-N in CC(=O)Nc1coc(Cc2ccccc2)n1 119.0, O-O in hydrogen peroxide, OO 50.1
Formed: C-O in Oc1coc(Cc2ccccc2)n1 117.6, N-O in CC(=O)NO 70.3
ΔH = 169.1 - 187.9 = -18.8 kcal/mol

CC(C)CC(=O)NCCO + methane, C → ethanol, CCO + CNC(=O)CC(C)C
Broken: C-C in CC(C)CC(=O)NCCO 82.4, C-H in methane, C 104.7
Formed: C-C in ethanol, CCO 87.0, C-H in CNC(=O)CC(C)C 93.6
ΔH = 187.1 - 180.6 = 6.5 kcal/mol